Calculated bonds broken and formed (gas phase, 298.15 K, bond dissociation enthalpies in kJ/mol, from a machine-learned potential, ±2 kJ/mol)

CSc1cccnc1C(N)=O + C (methane) → CC(N)=O (acetamide) + CSc1cccnc1 (3-methylthiopyridine): ΔH 18.7 kJ/mol
  broken: C-C in CSc1cccnc1C(N)=O 391.5, C-H in C (methane) 438.0
  formed: C-C in CC(N)=O (acetamide) 366.9, C-H in CSc1cccnc1 (3-methylthiopyridine) 443.9